Conformers, calculated (gas phase, atoms numbered as in the SMILES, hydrogens last, ±0.4 kJ/mol):

**C/C=C\C=N\CCl**

{"conformer": "1", "shape": "C2-C3-C4-N5 180°; C4-N5-C6-Cl7 -113°", "delta_e_kj_per_mol": 0.0}
{"conformer": "2", "shape": "C2-C3-C4-N5 -18°; C4-N5-C6-Cl7 -114°", "delta_e_kj_per_mol": 8.5}
{"conformer": "3", "shape": "C2-C3-C4-N5 15°; C4-N5-C6-Cl7 -117°", "delta_e_kj_per_mol": 9.4}
{"conformer": "4", "shape": "C2-C3-C4-N5 -180°; C4-N5-C6-Cl7 180°", "delta_e_kj_per_mol": 9.5}

**C/C=C/C=N/Cc1ccccc1**

{"conformer": "1", "shape": "C2-C3-C4-N5 -180°; C4-N5-C6-C7 121°; N5-C6-C7-C8 -134°", "delta_e_kj_per_mol": 0.0}
{"conformer": "2", "shape": "C2-C3-C4-N5 180°; C4-N5-C6-C7 -124°; N5-C6-C7-C8 168°", "delta_e_kj_per_mol": 0.3}
{"conformer": "3", "shape": "C2-C3-C4-N5 -178°; C4-N5-C6-C7 178°; N5-C6-C7-C8 -89°", "delta_e_kj_per_mol": 10.5}
{"conformer": "4", "shape": "C2-C3-C4-N5 2°; C4-N5-C6-C7 -124°; N5-C6-C7-C8 -40°", "delta_e_kj_per_mol": 11.4}
{"conformer": "5", "shape": "C2-C3-C4-N5 -6°; C4-N5-C6-C7 -120°; N5-C6-C7-C8 -49°", "delta_e_kj_per_mol": 11.4}